Isomers, computed (isolated molecules, 298.15 K):

C16H27N3O5 (±1 kcal/mol)

isomer	ΔH relative to the lowest isomer listed (kcal/mol)
CC(C)[C@@]1(O)CC[C@@](C(=O)O)([C@@H](CO)NC[C@@H](O)n2cccn2)C1	0.0
C[C@@H]([C@@H]1CO[C@@H]2NCO[C@@H]12)[C@@]1(C(N)=O)CCC[C@@]2(O)CNC[C@H]2O1	35.3
CC(=O)[C@@H]1C[C@H](NN)[C@@](O)(O[C@@](C#N)(CO)[C@@H]2COC[C@@H](C)C2)C1	37.0

C11H19NOSi (±0.2 kcal/mol)

isomer	ΔH relative to the lowest isomer listed (kcal/mol)
CN(/C=C/c1ccco1)C[Si](C)(C)C	0.0
CN(/C=C\c1ccco1)C[Si](C)(C)C	4.3